Calculated geometry and vibrations (isolated molecules, Å, at the energy minimum)

**CS[C@]1(N)[C@H](C(N)=O)C[C@]1(Cl)[C@@H](C)CN, C9H18ClN3OS**

Vibrational wavenumbers, cm⁻¹: 46, 54, 67, 92, 100, 144, 146, 157, 164, 192, 219, 228, 238, 249, 263, 273, 286, 298, 320, 336, 375, 397, 455, 465, 492, 539, 565, 592, 628, 631, 701, 734, 760, 808, 830, 849, 900, 929, 939, 970, 984, 988, 1007, 1018, 1029, 1069, 1084, 1108, 1119, 1130, 1169, 1195, 1206, 1240, 1273, 1276, 1311, 1326, 1344, 1352, 1362, 1375, 1388, 1405, 1430, 1468, 1478, 1489, 1500, 1509, 1515, 1631, 1651, 1662, 1758, 2993, 3014, 3042, 3061, 3074, 3085, 3097, 3116, 3137, 3150, 3153, 3174, 3496, 3502, 3562, 3587, 3590, 3693
Zero-point energy: 174.1 kcal/mol
Entropy at 298.15 K (vibrations below 60 cm^-1 counted as 60): 560.4 J/(mol K)
Rotational constants (GHz): 0.711, 0.368, 0.317

33
CS[C@]1(N)[C@H](C(N)=O)C[C@]1(Cl)[C@@H](C)CN
N -2.1009 2.3822 1.3437
S 0.1887 0.0483 1.7035
H -2.4390 2.9968 2.0645
H 0.6556 -3.5514 0.8849
H 0.2512 2.2557 2.7006
C 0.7816 1.3179 2.8397
N 1.9496 1.2555 0.1263
H 1.5572 -2.5004 -1.6841
C -0.2001 -1.6011 -0.8394
H 1.8455 1.4756 2.7037
C -0.0034 -0.1105 -1.0469
H 2.5712 0.4739 0.2927
Cl 0.9630 0.1737 -2.5419
O -0.7528 4.0493 0.6219
C 0.5868 0.8241 0.1027
C 1.1224 -2.3505 -0.6957
H -1.2066 -3.2780 -1.7198
H -0.6224 -2.0989 -2.9004
C -0.4303 1.9083 -0.3766
H -2.1180 1.3947 1.5356
H -2.0654 -1.7481 -1.9441
N 0.8778 -3.6599 -0.0968
C -1.0844 2.8793 0.5794
H 1.8268 -1.7398 -0.1195
H 0.5840 0.9333 3.8381
C -1.2412 0.7996 -1.0729
H 1.7097 -4.2317 -0.1440
H -1.6620 1.0320 -2.0461
H 0.0816 2.5211 -1.1175
H -0.7297 -1.6941 0.1156
H -2.0152 0.3848 -0.4274
H 2.2001 1.6742 -0.7604
C -1.0815 -2.2162 -1.9193

**CS[C@]1(N)[C@H](C(N)=O)C[C@@]1(Cl)[C@@H](C)CN, C9H18ClN3OS**

Vibrational wavenumbers, cm⁻¹: 56, 81, 87, 94, 112, 129, 140, 161, 186, 191, 206, 224, 230, 243, 260, 284, 301, 330, 340, 367, 382, 401, 459, 492, 498, 528, 558, 584, 589, 635, 736, 752, 788, 813, 831, 853, 890, 922, 938, 974, 985, 996, 1004, 1036, 1037, 1049, 1096, 1103, 1109, 1148, 1162, 1178, 1204, 1235, 1248, 1280, 1299, 1320, 1331, 1354, 1356, 1380, 1403, 1411, 1432, 1478, 1482, 1493, 1497, 1512, 1520, 1644, 1654, 1661, 1751, 2984, 3038, 3042, 3046, 3078, 3085, 3112, 3116, 3135, 3141, 3143, 3146, 3496, 3506, 3566, 3586, 3594, 3690
Zero-point energy: 174.4 kcal/mol
Entropy at 298.15 K (vibrations below 60 cm^-1 counted as 60): 552.8 J/(mol K)
Rotational constants (GHz): 0.781, 0.356, 0.320

33
CS[C@]1(N)[C@H](C(N)=O)C[C@@]1(Cl)[C@@H](C)CN
N 0.6182 -0.5354 1.7261
H 0.1416 -1.4068 1.9240
H 1.7329 -3.0025 -3.5875
H -1.5497 -2.3671 -1.2544
H -1.2138 0.0882 3.7342
H -0.0277 -1.5917 -3.0494
H -0.9904 2.7488 -1.1225
C 0.6095 1.6371 0.6531
C 0.3960 -1.4810 -0.9462
C 0.8488 -1.5878 -2.4013
Cl -1.4699 0.3776 -1.5967
N 1.5666 -2.8448 -2.6034
C -0.2105 0.3255 0.9114
H 2.4739 -2.8057 -2.1574
C -0.1754 2.9289 0.7422
H 2.0384 0.6443 -0.6706
C 1.0330 1.0591 -0.7147
H 0.8134 -0.0827 2.6096
S -1.9436 0.4642 1.4512
H -2.6566 1.0973 3.5939
H -0.2802 -3.5135 -0.8190
H -1.0730 1.8121 3.2493
C -0.0240 -0.0602 -0.6080
H 1.4236 1.7445 1.3653
H -1.0033 -2.4615 0.4112
H 0.9515 1.7129 -1.5787
O -0.2252 3.5288 1.8026
C -0.6726 -2.5183 -0.6257
H 1.4410 -0.7039 -2.6675
C -1.6700 0.9050 3.1791
N -0.7632 3.3989 -0.3893
H -1.4102 4.1554 -0.2448
H 1.2710 -1.6656 -0.3162

**CC[C@H]1CCCC[C@H]1C(C)C, C11H22**

Vibrational wavenumbers, cm⁻¹: 50, 87, 114, 159, 181, 210, 229, 246, 268, 307, 338, 344, 370, 414, 439, 445, 494, 556, 610, 750, 797, 813, 855, 871, 890, 914, 930, 943, 968, 976, 1015, 1029, 1046, 1060, 1080, 1094, 1116, 1128, 1148, 1185, 1197, 1200, 1238, 1270, 1281, 1301, 1316, 1322, 1344, 1356, 1365, 1373, 1381, 1385, 1389, 1404, 1407, 1414, 1416, 1421, 1486, 1489, 1493, 1497, 1502, 1504, 1507, 1510, 1513, 1522, 1524, 2963, 3013, 3015, 3017, 3024, 3025, 3026, 3028, 3031, 3034, 3044, 3070, 3073, 3079, 3081, 3089, 3095, 3101, 3107, 3117, 3118, 3125
Zero-point energy: 196.0 kcal/mol
Entropy at 298.15 K (vibrations below 60 cm^-1 counted as 60): 448.3 J/(mol K)
Rotational constants (GHz): 1.324, 0.889, 0.619

33
CC[C@H]1CCCC[C@H]1C(C)C
H 2.9434 -1.8933 -0.5188
H -1.7158 1.0737 -2.4040
H -1.4619 0.8687 2.0050
H 2.5534 -1.2141 -2.0958
C -0.7845 1.6689 -0.5444
H 3.7691 -0.4468 -1.0768
H -2.0248 3.4419 -0.5277
C 2.8091 -0.9613 -1.0655
H -0.5992 -1.0802 3.2676
H 0.2426 -3.0572 1.9760
C -0.7607 0.2522 0.0545
C -1.9686 2.4792 -0.0199
C 1.7319 -0.0844 -0.4386
H 0.0407 1.1833 -2.5128
H 0.9342 -2.7392 -0.3885
H 1.7496 0.8907 -0.9287
H -0.9296 2.6501 -2.4679
H 0.1070 -0.7715 -1.6236
H -2.9051 1.9494 -0.2080
H 1.9824 0.1011 0.6076
H 0.2797 0.7582 1.8786
C -0.6547 0.2706 1.5835
H -1.9005 2.6747 1.0480
H -1.7020 -1.5570 1.9887
H 1.3385 -1.6957 1.8543
C 0.3412 -2.0471 1.5752
H 0.1327 2.1857 -0.2440
C 0.3192 -0.6668 -0.5554
C -0.8428 1.6393 -2.0694
H -0.7837 -2.4701 -0.1960
C 0.2013 -2.0667 0.0583
C -0.7125 -1.1314 2.1835
H -1.7295 -0.2050 -0.1950

**CC[C@H]1CCCC[C@@H]1C(C)C, C11H22**

Vibrational wavenumbers, cm⁻¹: 61, 93, 113, 153, 191, 225, 240, 248, 264, 283, 305, 334, 378, 403, 435, 461, 475, 576, 586, 770, 784, 818, 853, 873, 890, 921, 932, 948, 965, 976, 1017, 1036, 1041, 1052, 1088, 1100, 1108, 1119, 1150, 1185, 1203, 1220, 1242, 1274, 1276, 1304, 1327, 1329, 1336, 1359, 1370, 1375, 1380, 1388, 1395, 1403, 1406, 1409, 1420, 1424, 1489, 1491, 1493, 1495, 1501, 1505, 1507, 1510, 1514, 1515, 1519, 2981, 2996, 3015, 3017, 3019, 3022, 3028, 3029, 3034, 3035, 3041, 3061, 3066, 3070, 3075, 3081, 3101, 3104, 3109, 3112, 3113, 3117
Zero-point energy: 195.9 kcal/mol
Entropy at 298.15 K (vibrations below 60 cm^-1 counted as 60): 448.0 J/(mol K)
Rotational constants (GHz): 1.200, 0.955, 0.660

33
CC[C@H]1CCCC[C@@H]1C(C)C
C 0.9371 -1.5154 2.3143
C 1.2031 -2.3030 -0.0443
C -2.8649 -0.2589 0.0328
H -2.2524 -0.4791 -2.0125
H 0.8880 -2.5376 2.6901
H -2.5035 -0.4535 1.0425
C 0.6118 2.3583 -1.3490
H 0.1589 -0.2949 -1.6969
H 2.3025 2.7469 -0.0586
H 2.1936 0.3041 -0.3690
H 1.2405 1.9396 -2.1406
H -0.4210 0.5190 1.1642
H 0.3787 -0.8764 3.0004
H -3.7823 -0.8298 -0.1040
H 2.2303 -1.9415 -0.1014
H -1.3623 2.0755 -0.5656
H 0.7491 2.7371 0.7592
C -0.5091 0.1293 -0.9372
H -3.1233 0.7975 -0.0286
H -1.2196 1.6684 -2.2680
H 0.7950 -2.3184 -1.0544
C 1.5349 0.7754 0.3670
H -0.6336 -1.8756 0.9409
H -1.6323 -1.7160 -0.9508
C -1.8294 -0.6444 -1.0183
H 1.9825 -1.2078 2.3426
C -0.7088 1.6015 -1.3041
C 0.3689 -1.4416 0.8998
H 1.2379 -3.3318 0.3150
H 2.0425 0.7161 1.3306
H 0.4413 3.4067 -1.5992
C 1.3381 2.2379 -0.0166
C 0.2077 0.0125 0.4197

**C/C=C/C(C#N)=C/n1nnc(OCN)n1, C8H10N6O**

Vibrational wavenumbers, cm⁻¹: 32, 34, 69, 73, 120, 128, 136, 166, 183, 209, 225, 300, 328, 338, 355, 412, 437, 448, 462, 584, 624, 688, 688, 737, 765, 791, 799, 807, 860, 879, 937, 947, 971, 983, 1013, 1068, 1116, 1134, 1172, 1182, 1238, 1272, 1291, 1322, 1343, 1382, 1399, 1402, 1420, 1436, 1463, 1487, 1499, 1508, 1604, 1673, 1684, 1703, 2281, 3037, 3100, 3106, 3126, 3158, 3164, 3177, 3236, 3544, 3642
Zero-point energy: 119.9 kcal/mol
Entropy at 298.15 K (vibrations below 60 cm^-1 counted as 60): 508.9 J/(mol K)
Rotational constants (GHz): 1.983, 0.238, 0.217

25
C/C=C/C(C#N)=C/n1nnc(OCN)n1
N -0.1550 0.1645 1.3949
H 2.6837 0.0085 4.2646
O 0.0151 0.3214 3.6925
N 1.7520 0.9986 2.2233
C 0.8830 0.7535 4.7942
H -2.4335 -1.0936 -3.2099
C -0.5376 -0.1347 -1.5435
C 0.5193 0.4885 2.4874
C -1.5636 -0.7027 -3.7263
C 0.5387 0.3784 -0.9188
H 1.7882 -1.0093 5.2183
H -0.6551 -0.3410 -5.6345
H 1.3882 0.7446 -1.4733
N 1.8631 1.0052 0.9222
H -2.4200 -0.2310 -5.6252
H 1.1868 1.7757 4.5875
N 0.7247 0.5069 0.4534
C -1.5641 -0.7684 -5.2163
C -0.5570 -0.1971 -3.0047
N -2.6718 -1.0887 -0.4371
H -1.6476 -1.8020 -5.5536
C -1.6896 -0.6441 -0.8585
H 0.2103 0.7170 5.6430
N 2.0205 -0.0480 5.0226
H 0.3214 0.1979 -3.5022

**CC(=O)N[C@H](CC[C@@H]1CN[C@@H](S(N)(=O)=O)C1)c1ncn[nH]1, C11H20N6O3S**

Vibrational wavenumbers, cm⁻¹: 16, 22, 39, 50, 56, 67, 73, 86, 99, 135, 143, 170, 181, 197, 204, 215, 235, 267, 285, 332, 347, 362, 383, 406, 434, 459, 482, 507, 526, 548, 584, 619, 636, 654, 668, 678, 691, 728, 744, 779, 814, 841, 888, 899, 901, 931, 956, 974, 981, 985, 1007, 1023, 1042, 1063, 1071, 1092, 1096, 1097, 1109, 1119, 1145, 1150, 1164, 1179, 1188, 1198, 1211, 1251, 1260, 1268, 1288, 1294, 1306, 1320, 1326, 1338, 1352, 1366, 1372, 1393, 1398, 1400, 1411, 1424, 1432, 1453, 1478, 1486, 1493, 1496, 1500, 1509, 1530, 1544, 1580, 1582, 1722, 2981, 3025, 3033, 3035, 3048, 3057, 3060, 3060, 3076, 3093, 3096, 3124, 3142, 3156, 3272, 3532, 3586, 3596, 3646, 3646
Zero-point energy: 213.1 kcal/mol
Entropy at 298.15 K (vibrations below 60 cm^-1 counted as 60): 643.4 J/(mol K)
Rotational constants (GHz): 0.641, 0.100, 0.093

41
CC(=O)N[C@H](CC[C@@H]1CN[C@@H](S(N)(=O)=O)C1)c1ncn[nH]1
H -1.6217 5.3046 3.4846
C 0.1839 -0.8164 -2.1791
H -0.4834 1.2179 -0.4618
H -0.7141 -1.1210 0.4322
C -0.9055 3.3714 2.9930
H 0.5674 -3.7946 -2.6951
C 0.0579 0.8826 0.4252
C 1.1576 -2.6030 -0.9516
C -0.7350 4.8662 3.0354
N -4.2241 0.5433 2.2872
C 1.1961 -2.9346 -2.4473
H -4.8679 -0.1384 0.4140
H 1.9376 -0.6013 -0.9798
O -1.2579 2.7291 3.9751
H 0.2609 0.2145 -2.5214
C -0.7165 1.3213 1.6587
O 3.2698 -4.5425 -2.2189
H 0.2979 -3.1012 -0.5011
C 0.9615 -1.0844 -0.8947
N 0.8373 -1.7081 -3.1367
H 0.3087 -1.8759 -3.9783
C -4.0583 0.2382 1.0135
C -2.1536 0.8891 1.5906
H 2.0502 -2.9436 -0.4315
N -2.8006 0.4329 0.5307
H 4.6491 -2.4840 -2.3006
H 0.1140 5.0956 3.6764
H -0.4244 3.3274 1.0043
H -0.8774 -1.0497 -2.0222
N 3.7467 -2.1587 -2.6185
H -0.2704 0.8849 2.5549
S 2.8094 -3.4513 -3.0220
H 3.8154 -1.4973 -3.3785
H -0.5672 5.3026 2.0535
N -2.9871 0.9506 2.6398
H 1.0304 1.3806 0.4384
H -2.7743 1.3350 3.5487
O 2.7170 -3.5801 -4.4434
H 0.8385 -0.9432 1.2415
C 0.2574 -0.6267 0.3707
N -0.6252 2.7682 1.8142